Calculated isomers of C13H10N4O3S (gas phase, 298.15 K, ±1.3 kJ/mol):

isomer: ΔH relative to the lowest isomer listed (kJ/mol)
- N#Cc1ccc2cnsc2c1C(=O)N[C@H]1NC[C@]1(O)C=O: 7
- N#Cc1ccc2cnsc2c1C(=O)N[C@H]1NC[C@@]1(O)C=O: 0